## Conformers, calculated (gas phase, atoms numbered as in the SMILES, hydrogens last, from a machine-learned potential, ±0.4 kJ/mol)

### C/N=C(/F)CC(F)(F)F

conformer  shape                                relative energy (kJ/mol)
1          N2-C3-C5-C6 90°; C3-C5-C6-F7 -62°    0.00
2          N2-C3-C5-C6 -178°; C3-C5-C6-F7 -62°  9.18

14
C/N=C(/F)CC(F)(F)F conformer 1, 0.00 kJ/mol
C 0.6971 -1.6483 1.0028
N 0.6663 -0.3103 1.5525
C 0.4753 0.6816 0.8236
F 0.4321 1.8894 1.4114
C 0.2776 0.8126 -0.6603
C -1.1779 0.7278 -1.0525
F -1.7040 -0.4583 -0.7264
F -1.3151 0.8758 -2.3734
F -1.9129 1.6681 -0.4611
H 1.5875 -2.1502 1.3733
H 0.6836 -1.6992 -0.0867
H -0.1675 -2.1907 1.3795
H 0.8030 0.0250 -1.1927
H 0.6547 1.7768 -0.9902

14
C/N=C(/F)CC(F)(F)F conformer 2, 9.18 kJ/mol
C 2.0941 0.6748 -0.5793
N 0.8508 1.3854 -0.8321
C -0.2098 0.8629 -0.4344
F -1.3573 1.5099 -0.6566
C -0.3777 -0.4419 0.2945
C -1.7941 -0.8448 0.6201
F -2.3939 0.0230 1.4336
F -1.7839 -2.0321 1.2428
F -2.5458 -0.9775 -0.4719
H 2.0991 -0.3088 -1.0534
H 2.2682 0.5407 0.4901
H 2.9162 1.2524 -0.9874
H 0.0600 -1.2436 -0.2998
H 0.1739 -0.4004 1.2338

### C/N=C(\F)CCC(=O)O

conformer  shape                                                                                                 relative energy (kJ/mol)
1          N2-C3-C5-C6 2°; C3-C5-C6-C7 70°; C5-C6-C7-O8 20°; C6-C7-O9-H17 -178°                                  0.00
2          N2-C3-C5-C6 2°; C3-C5-C6-C7 68°; C5-C6-C7-O8 22°; C6-C7-O9-H17 -178°                                  0.08
3          N2-C3-C5-C6 -10°; C3-C5-C6-C7 78°; C5-C6-C7-O8 111°; C6-C7-O9-H17 5°; hydrogen bond O9-H···N2 1.83 Å  5.70
4          N2-C3-C5-C6 117°; C3-C5-C6-C7 178°; C5-C6-C7-O8 -1°; C6-C7-O9-H17 -180°                               7.00
5          N2-C3-C5-C6 113°; C3-C5-C6-C7 -62°; C5-C6-C7-O8 111°; C6-C7-O9-H17 177°                               12.95

17
C/N=C(\F)CCC(=O)O conformer 1, 0.00 kJ/mol
C 2.0878 1.3305 1.0290
N 0.8323 0.7444 0.5939
C 0.4436 -0.3426 1.0665
F 1.1375 -1.0370 2.0063
C -0.8149 -1.0507 0.6970
C -1.5808 -0.3199 -0.3863
C -0.8696 -0.3805 -1.7098
O -0.0310 -1.1862 -2.0172
O -1.3182 0.5639 -2.5584
H 1.8953 2.3515 1.3502
H 2.7572 1.3771 0.1723
H 2.5732 0.7822 1.8339
H -1.4240 -1.1552 1.5955
H -0.5500 -2.0556 0.3684
H -1.7416 0.7233 -0.1267
H -2.5603 -0.7789 -0.5299
H -0.8367 0.4336 -3.3846

17
C/N=C(\F)CCC(=O)O conformer 2, 0.08 kJ/mol
C -1.1511 0.5779 2.3372
N -0.4873 0.4820 1.0490
C -1.1527 0.3507 0.0022
F -2.5108 0.3078 -0.0167
C -0.5906 0.2208 -1.3725
C 0.9245 0.2248 -1.3679
C 1.4813 -1.0191 -0.7315
O 0.8982 -2.0649 -0.6171
O 2.7571 -0.8491 -0.3366
H -0.9595 -0.3403 2.8894
H -2.2263 0.7316 2.2663
H -0.7021 1.3963 2.8942
H -0.9692 -0.7060 -1.8038
H -0.9764 1.0406 -1.9793
H 1.3214 1.0922 -0.8471
H 1.3020 0.2524 -2.3916
H 3.0415 -1.6977 0.0258

17
C/N=C(\F)CCC(=O)O conformer 3, 5.70 kJ/mol
C -0.7665 -0.3534 -2.4951
N -0.3040 -0.0289 -1.1502
C 0.3294 -0.8847 -0.4911
F 0.5982 -2.1083 -0.9906
C 0.8773 -0.7165 0.8852
C 0.8342 0.7144 1.4220
C -0.5351 1.1644 1.9037
O -0.7809 1.3576 3.0637
O -1.4615 1.3431 0.9545
H -1.1533 -1.3682 -2.5587
H 0.0573 -0.2528 -3.1998
H -1.5446 0.3502 -2.7709
H 0.3475 -1.4029 1.5493
H 1.9111 -1.0626 0.8557
H 1.1885 1.4000 0.6514
H 1.4957 0.7858 2.2800
H -1.0934 1.0630 0.0911

17
C/N=C(\F)CCC(=O)O conformer 4, 7.00 kJ/mol
C 0.1369 -0.8289 3.2415
N -0.4876 -0.2868 2.0474
C -0.1263 -0.6677 0.9154
F 0.8643 -1.5894 0.7257
C -0.6807 -0.1969 -0.3836
C 0.3771 0.5193 -1.2118
C -0.1654 0.9606 -2.5412
O -1.2826 0.7705 -2.9428
O 0.7682 1.6148 -3.2608
H 0.5591 -0.0027 3.8097
H 0.9139 -1.5641 3.0414
H -0.6393 -1.2818 3.8547
H -1.5174 0.4619 -0.1730
H -1.0586 -1.0543 -0.9405
H 1.2389 -0.1220 -1.3975
H 0.7542 1.4017 -0.6932
H 0.3453 1.8658 -4.0915

### C/N=C(\F)CCCl

conformer  shape                                relative energy (kJ/mol)
1          N2-C3-C5-C6 16°; C3-C5-C6-Cl7 73°    0.00
2          N2-C3-C5-C6 126°; C3-C5-C6-Cl7 -61°  2.12
3          N2-C3-C5-C6 118°; C3-C5-C6-Cl7 179°  2.44

14
C/N=C(\F)CCCl conformer 1, 0.00 kJ/mol
C 1.0149 -1.2856 -1.7513
N 0.3754 -0.2968 -0.9020
C 0.4099 -0.4081 0.3386
F 1.0463 -1.4247 0.9810
C -0.1904 0.5449 1.3190
C -1.1817 1.4960 0.6885
Cl -2.7034 0.6560 0.2834
H 1.5551 -2.0545 -1.2024
H 0.2474 -1.7532 -2.3648
H 1.6996 -0.7697 -2.4207
H -0.6600 -0.0235 2.1208
H 0.6242 1.1182 1.7698
H -0.7949 1.9082 -0.2368
H -1.4424 2.2929 1.3770

14
C/N=C(\F)CCCl conformer 2, 2.12 kJ/mol
C -1.0837 -0.6789 -2.1902
N 0.0453 -0.1886 -1.4110
C 0.0441 -0.3713 -0.1777
F -0.9698 -1.0196 0.4636
C 1.1075 0.0577 0.7732
C 0.5687 0.8887 1.9221
Cl -0.1964 2.3876 1.3298
H -1.9695 -0.0801 -1.9813
H -1.3162 -1.7183 -1.9616
H -0.8425 -0.5879 -3.2440
H 1.8536 0.6092 0.2085
H 1.5767 -0.8338 1.1975
H 1.3710 1.1854 2.5896
H -0.1889 0.3499 2.4817

14
C/N=C(\F)CCCl conformer 3, 2.44 kJ/mol
C -1.7777 -0.7316 -1.7255
N -0.8260 0.2054 -1.1478
C 0.0499 -0.2144 -0.3647
F 0.1463 -1.5273 -0.0058
C 1.1040 0.6081 0.2947
C 0.9581 0.5787 1.8067
Cl 2.2515 1.5429 2.5641
H -1.3759 -1.1092 -2.6649
H -1.9918 -1.5786 -1.0760
H -2.6970 -0.1970 -1.9446
H 2.0836 0.2153 0.0215
H 1.0194 1.6253 -0.0759
H 1.0423 -0.4301 2.1972
H 0.0133 1.0125 2.1211

### C/N=C(\F)CNC(C)=O

conformer  shape                                                   relative energy (kJ/mol)
1          N2-C3-C5-N6 0°; C3-C5-N6-C7 -177°; C5-N6-C7-C8 179°     0.00
2          N2-C3-C5-N6 121°; C3-C5-N6-C7 113°; C5-N6-C7-C8 -178°   12.75
3          N2-C3-C5-N6 -123°; C3-C5-N6-C7 -108°; C5-N6-C7-C8 175°  12.78
4          N2-C3-C5-N6 143°; C3-C5-N6-C7 -72°; C5-N6-C7-C8 174°    15.56

18
C/N=C(\F)CNC(C)=O conformer 1, 0.00 kJ/mol
C -0.2734 -3.2215 0.6464
N -0.1613 -1.8033 0.3496
C -1.1033 -1.0257 0.6040
F -2.2728 -1.4154 1.1587
C -1.1043 0.4430 0.3463
N 0.1502 0.8337 -0.2332
C 0.4007 2.1373 -0.5053
C 1.7572 2.4385 -1.0897
O -0.4285 3.0053 -0.2907
H -1.2260 -3.5006 1.0913
H 0.5344 -3.4945 1.3215
H -0.1304 -3.7768 -0.2777
H -1.2869 0.9696 1.2851
H -1.9415 0.6882 -0.3105
H 0.8303 0.1091 -0.3860
H 1.6203 2.8689 -2.0790
H 2.2424 3.1851 -0.4662
H 2.3927 1.5592 -1.1646

18
C/N=C(\F)CNC(C)=O conformer 2, 12.75 kJ/mol
C 3.1445 1.1692 1.1195
N 2.4550 0.1358 0.3563
C 1.3105 0.3893 -0.0769
F 0.6868 1.5682 0.1579
C 0.4751 -0.5383 -0.8992
N -0.7885 -0.8308 -0.2671
C -1.9721 -0.3997 -0.7927
C -3.1988 -0.7430 0.0135
O -2.0361 0.2170 -1.8384
H 3.2490 2.0834 0.5366
H 4.1298 0.8039 1.3879
H 2.5963 1.4125 2.0291
H 1.0533 -1.4421 -1.0714
H 0.2382 -0.0662 -1.8519
H -0.7942 -1.3246 0.6058
H -3.6547 0.1844 0.3528
H -3.9088 -1.2470 -0.6367
H -2.9854 -1.3721 0.8748

18
C/N=C(\F)CNC(C)=O conformer 3, 12.78 kJ/mol
C 1.9935 -0.9959 -2.7146
N 0.9354 -1.4194 -1.8051
C 0.8096 -0.8062 -0.7236
F 1.5984 0.2412 -0.3833
C -0.1992 -1.1196 0.3347
N -1.0362 0.0158 0.6385
C -0.9178 0.7008 1.8142
C -1.7787 1.9335 1.9234
O -0.1649 0.3489 2.7012
H 1.9027 0.0610 -2.9626
H 2.9736 -1.1515 -2.2652
H 1.9258 -1.5826 -3.6244
H 0.3141 -1.3779 1.2603
H -0.7876 -1.9670 -0.0062
H -1.6479 0.3738 -0.0716
H -2.6329 1.9133 1.2494
H -2.1213 2.0297 2.9487
H -1.1666 2.8023 1.6862

18
C/N=C(\F)CNC(C)=O conformer 4, 15.56 kJ/mol
C 2.4056 2.3218 -0.2134
N 1.5146 1.6134 0.6958
C 1.1512 0.4609 0.3959
F 1.5487 -0.1627 -0.7484
C 0.2971 -0.4292 1.2520
N -0.6320 -1.2402 0.5042
C -1.7159 -0.6630 -0.0925
C -2.5493 -1.5724 -0.9591
O -1.9928 0.5071 0.0860
H 3.3717 1.8210 -0.2732
H 2.5548 3.3292 0.1598
H 1.9873 2.3708 -1.2178
H -0.2422 0.2096 1.9446
H 0.9476 -1.0942 1.8188
H -0.3331 -2.1420 0.1840
H -3.5697 -1.5651 -0.5845
H -2.5616 -1.1693 -1.9691
H -2.1821 -2.5958 -0.9831

### C/N=C(/F)COC(C)=O

conformer  shape                                                    relative energy (kJ/mol)
1          N2-C3-C5-O6 -127°; C3-C5-O6-C7 77°; C5-O6-C7-C8 -177°    0.00
2          N2-C3-C5-O6 67°; C3-C5-O6-C7 -176°; C5-O6-C7-C8 179°     4.58
3          N2-C3-C5-O6 -44°; C3-C5-O6-C7 -69°; C5-O6-C7-C8 179°     4.65
4          N2-C3-C5-O6 -180°; C3-C5-O6-C7 -179°; C5-O6-C7-C8 -180°  8.98
5          N2-C3-C5-O6 41°; C3-C5-O6-C7 72°; C5-O6-C7-C8 10°        32.18

17
C/N=C(/F)COC(C)=O conformer 1, 0.00 kJ/mol
C -2.3937 0.8628 -0.9179
N -1.1732 1.5940 -1.2198
C -0.0829 0.9928 -1.2592
F 1.0246 1.7161 -1.5124
C 0.2709 -0.4606 -1.1290
O 1.2764 -0.6709 -0.1350
C 0.8264 -0.6096 1.1382
C 1.9502 -0.7797 2.1113
O -0.3312 -0.4329 1.4148
H -2.2438 0.0849 -0.1698
H -3.1270 1.5701 -0.5433
H -2.7943 0.4221 -1.8307
H 0.7197 -0.7966 -2.0601
H -0.6129 -1.0486 -0.9030
H 2.5065 -1.6855 1.8830
H 1.5511 -0.8203 3.1179
H 2.6332 0.0620 2.0148

17
C/N=C(/F)COC(C)=O conformer 2, 4.58 kJ/mol
C -2.0118 1.3625 -0.3668
N -2.3910 0.4552 0.6986
C -1.7504 -0.6029 0.8560
F -2.1292 -1.4245 1.8492
C -0.5706 -1.1508 0.1048
O 0.5314 -0.2755 0.3717
C 1.6598 -0.5915 -0.3042
C 2.7608 0.3724 0.0130
O 1.7260 -1.5226 -1.0612
H -2.9187 1.7416 -0.8302
H -1.3784 0.9165 -1.1359
H -1.4820 2.2078 0.0685
H -0.7662 -1.1786 -0.9661
H -0.3384 -2.1574 0.4399
H 2.8453 0.5031 1.0886
H 3.6908 0.0036 -0.4033
H 2.5225 1.3410 -0.4226

17
C/N=C(/F)COC(C)=O conformer 3, 4.65 kJ/mol
C 1.8634 -0.9217 0.6995
N 1.2608 -0.1427 1.7655
C 0.0219 -0.0319 1.8391
F -0.4884 0.6379 2.8834
C -1.0894 -0.5643 0.9647
O -0.8175 -0.4143 -0.4278
C -0.8215 0.8702 -0.8593
C -0.5159 0.9416 -2.3229
O -1.0376 1.7983 -0.1289
H 1.1924 -1.6429 0.2330
H 2.2326 -0.2450 -0.0709
H 2.7213 -1.4465 1.1116
H -2.0098 -0.0510 1.2275
H -1.2050 -1.6346 1.1176
H -1.2076 0.3120 -2.8773
H 0.4898 0.5647 -2.4994
H -0.5893 1.9703 -2.6555

17
C/N=C(/F)COC(C)=O conformer 4, 8.98 kJ/mol
C -0.4664 -0.3487 3.0999
N -1.3542 -1.0200 2.1617
C -1.1349 -0.8572 0.9436
F -1.9350 -1.4618 0.0648
C -0.0430 -0.0364 0.3175
O -0.1372 -0.0955 -1.0971
C 0.8204 0.6103 -1.7392
C 0.6562 0.5041 -3.2230
O 1.6746 1.2279 -1.1600
H -0.4968 0.7359 2.9774
H -0.7835 -0.5852 4.1098
H 0.5684 -0.6763 2.9809
H -0.1214 0.9970 0.6586
H 0.9287 -0.4059 0.6486
H 1.4226 1.0939 -3.7117
H 0.7341 -0.5383 -3.5238
H -0.3325 0.8563 -3.5080

### C/N=C(/F)C[Si](C)(C)C

conformer  shape                                  relative energy (kJ/mol)
1          N2-C3-C5-Si6 -96°; C3-C5-Si6-C7 -179°  0.00
2          N2-C3-C5-Si6 -95°; C3-C5-Si6-C7 59°    0.06
3          N2-C3-C5-Si6 99°; C3-C5-Si6-C7 -59°    0.77
4          N2-C3-C5-Si6 -179°; C3-C5-Si6-C7 -62°  12.88